Heats of reaction (calculated, gas phase, 298.15 K, ±1.8 to 4 kJ/mol):

reaction: type, ΔH (kJ/mol)
O=CC1NC1[SiH3] + C (methane) ⇌ C=O (formaldehyde) + CC1NC1[SiH3]: exchange of groups with methane, 45.7
O=CC1NC1[SiH3] + CN (methylamine) ⇌ CN=CC1NC1[SiH3] + O (water): imine formation with methylamine, -22.4
O=CC1NC1[SiH3] + ClCl (chlorine) ⇌ O=CC1NC1([SiH3])Cl + Cl (hydrogen chloride): chlorination of a saturated carbon, -115.8
O=CC1NC1[SiH3] + O (water) ⇌ OC(O)C1NC1[SiH3]: hydration of the carbonyl group, -34.5
O=CC1NC1[SiH3] + CO (methanol) ⇌ COC(O)C1NC1[SiH3]: addition of methanol to the carbonyl group, -46.2
O=CC1NC1[SiH3] + C#N (hydrogen cyanide) ⇌ N#CC(O)C1NC1[SiH3]: addition of hydrogen cyanide to the carbonyl group, -43.3
O=CC1NC1[SiH3] + NO (hydroxylamine) ⇌ ON=CC1NC1[SiH3] + O (water): oxime formation, -44.3
O=CC1NC1[SiH3] + [H][H] (hydrogen) ⇌ OCC1NC1[SiH3]: hydrogenation of the C=O bond, -75.2
O=CC1NC1c1ccc(C(F)(F)F)cc1 + C (methane) ⇌ C=O (formaldehyde) + CC1NC1c1ccc(C(F)(F)F)cc1: exchange of groups with methane, 48.1
O=CC1NC1c1ccc(C(F)(F)F)cc1 + CN (methylamine) ⇌ CN=CC1NC1c1ccc(C(F)(F)F)cc1 + O (water): imine formation with methylamine, -24.2
O=CC1NC1c1ccc(C(F)(F)F)cc1 + CO (methanol) ⇌ COC(O)C1NC1c1ccc(C(F)(F)F)cc1: addition of methanol to the carbonyl group, -44.8
O=CC1NC1c1ccc(C(F)(F)F)cc1 + O (water) ⇌ OC(O)C1NC1c1ccc(C(F)(F)F)cc1: hydration of the carbonyl group, -22.1
O=CC1NC1c1ccc(C(F)(F)F)cc1 + ClCl (chlorine) ⇌ O=CC1NC1(Cl)c1ccc(C(F)(F)F)cc1 + Cl (hydrogen chloride): chlorination of a saturated carbon, -108.1
O=CC1NC1c1ccc(C(F)(F)F)cc1 + [H][H] (hydrogen) ⇌ OCC1NC1c1ccc(C(F)(F)F)cc1: hydrogenation of the C=O bond, -66.3
O=CC1NC1c1ccc(C(F)(F)F)cc1 + NO (hydroxylamine) ⇌ ON=CC1NC1c1ccc(C(F)(F)F)cc1 + O (water): oxime formation, -49.6
O=CC1NC1c1ccc(C(F)(F)F)cc1 + ClCl (chlorine) ⇌ O=CC1NC1c1ccc(C(F)(F)F)cc1Cl + Cl (hydrogen chloride): chlorination of the aromatic ring, -119.7
O=[N+]([O-])C1NC1CO ⇌ O=CC1NC1[N+](=O)[O-] + [H][H] (hydrogen): loss of hydrogen from the alcohol, 88.8
O=[N+]([O-])C1NC1CO + 3 [H][H] (hydrogen) ⇌ NC1NC1CO + 2 O (water): reduction of the nitro group with hydrogen, -445.0
O=[N+]([O-])C1NC1CO + C (methane) ⇌ CC1NC1[N+](=O)[O-] + CO (methanol): exchange of groups with methane, 26.2
O=[N+]([O-])C1NC1CO + ClCl (chlorine) ⇌ O=[N+]([O-])C1NC1(Cl)CO + Cl (hydrogen chloride): chlorination of a saturated carbon, -112.0
O=[N+]([O-])C1NC1CO ⇌ C=C1NC1[N+](=O)[O-] + O (water): loss of water, 85.4
O=[N+]([O-])C1NC1CO + ClCl (chlorine) ⇌ O=[N+]([O-])C1NC1C(O)Cl + Cl (hydrogen chloride): chlorination of a saturated carbon, -126.2